Interaction energies, calculated (isolated molecules, molecules kept rigid in the shapes that they have in contact, zero with the same shapes far apart, from a machine-learned potential, ±0.4 kJ/mol)

C=CCC(C)C and ethylene, C=C, C···C

| distance (Å) | interaction energy (kJ/mol) |
| --- | --- |
| 3.29 | -3.1 |
| 3.49 | -6.7 |
| 3.69 | -7.5 |
| 3.89 | -7.0 |
| 4.09 | -6.1 |
| 4.39 | -4.6 |
| 4.69 | -3.4 |
| 5.19 | -2.0 |
| 5.69 | -1.2 |
| 6.69 | -0.4 |
| 7.69 | -0.2 |
| 9.69 | -0.1 |

CSCC1CC1 and benzonitrile, N#Cc1ccccc1, S···H

| distance (Å) | interaction energy (kJ/mol) |
| --- | --- |
| 2.42 | -17.7 |
| 2.62 | -24.9 |
| 2.82 | -26.6 |
| 3.02 | -25.5 |
| 3.22 | -23.2 |
| 3.52 | -19.0 |
| 3.82 | -15.1 |
| 4.32 | -10.1 |
| 4.82 | -6.8 |
| 5.82 | -3.2 |
| 6.82 | -1.7 |
| 8.82 | -0.6 |

NC(=O)NF and chloromethane, CCl, N···Cl

| distance (Å) | interaction energy (kJ/mol) |
| --- | --- |
| 2.96 | -11.3 |
| 3.16 | -22.9 |
| 3.36 | -25.5 |
| 3.56 | -24.1 |
| 3.76 | -21.2 |
| 4.06 | -16.5 |
| 4.36 | -12.5 |
| 4.86 | -8.0 |
| 5.36 | -5.3 |
| 6.36 | -2.6 |
| 7.36 | -1.5 |
| 9.36 | -0.7 |